# Bond strengths (calculated, gas phase, 298.15 K, machine-learned potential, ±0.5 kcal/mol)

## [N-]=[N+]=NCC(=O)CF

bond	radicals formed	bond dissociation enthalpy (kcal/mol)
C-F	[CH2]C(=O)CN=[N+]=[N-] + fluorine atom ([F])	104.0
C-H	[N-]=[N+]=NCC(=O)[CH]F + hydrogen atom ([H])	91.3
C-C	[N-]=[N+]=NC[C]=O + [CH2]F	83.0
C-H	[N-]=[N+]=N[CH]C(=O)CF + hydrogen atom ([H])	79.2
C-C	[CH2]N=[N+]=[N-] + O=[C]CF	74.7
C-N	[N]=[N+]=[N-] + [CH2]C(=O)CF	63.2

## O=Cc1cc(O)ccn1

bond	radicals formed	bond dissociation enthalpy (kcal/mol)
C-H	O=Cc1[c]c(O)ccn1 + hydrogen atom ([H])	115.8
C-H	O=Cc1cc(O)[c]cn1 + hydrogen atom ([H])	114.9
C-O	O=Cc1c[c]ccn1 + hydroxyl radical ([OH])	113.2
C-H	O=Cc1cc(O)c[c]n1 + hydrogen atom ([H])	108.5
O-H	[O]c1ccnc(C=O)c1 + hydrogen atom ([H])	96.4
C-C	formyl radical ([CH]=O) + Oc1c[c]ncc1	94.4
C-H	O=[C]c1cc(O)ccn1 + hydrogen atom ([H])	93.8

## OCc1ncncn1

bond	radicals formed	bond dissociation enthalpy (kcal/mol)
O-H	[O]Cc1ncncn1 + hydrogen atom ([H])	109.6
C-H	OCc1n[c]ncn1 + hydrogen atom ([H])	108.4
C-C	[CH2]O + [c]1ncncn1	99.7
C-O	hydroxyl radical ([OH]) + [CH2]c1ncncn1	86.0
C-H	O[CH]c1ncncn1 + hydrogen atom ([H])	79.3

## ClC1C2CCCC12

bond	radicals formed	bond dissociation enthalpy (kcal/mol)
C-H	ClC1[C]2CCCC21 + hydrogen atom ([H])	108.3
C-H	Cl[C]1C2CCCC12 + hydrogen atom ([H])	103.3
C-H	ClC1C2C[CH]CC12 + hydrogen atom ([H])	97.4
C-H	ClC1C2[CH]CCC12 + hydrogen atom ([H])	96.5
C-Cl	chlorine atom ([Cl]) + [CH]1C2CCCC12	90.4